Isomers, computed (gas phase, 298.15 K)

C12H13FO2 (±0.2 kcal/mol):

| isomer | relative enthalpy (kcal/mol) |
| --- | --- |
| C#CCC[C@H](O)[C@H](O)c1ccc(F)cc1 | 0.2 |
| C#CCC[C@H](O)[C@@H](O)c1ccc(F)cc1 | 0.0 |

C11H22NO2P (±0.2 kcal/mol):

| isomer | relative enthalpy (kcal/mol) |
| --- | --- |
| CCO[C@]1(P(C)C)C[C@H](C)C[C@H]1/C=N\O | 2.8 |
| CCO[C@]1(P(C)C)C[C@@H](C)C[C@H]1/C=N/O | 0.6 |
| CCO[C@]1(P(C)C)C[C@H](C)C[C@@H]1/C=N\O | 0.5 |
| CCO[C@]1(P(C)C)C[C@H](C)C[C@@H]1/C=N/O | 0.0 |

C10H10O2 (±0.2 kcal/mol):

| isomer | relative enthalpy (kcal/mol) |
| --- | --- |
| CC(=O)O[C@H]1C=CC2=CC=C[C@H]21 | 1.0 |
| CC(=O)O[C@H]1C=CC2=CC=C[C@@H]21 | 0.0 |

C5H10OS (±0.17 kcal/mol):

| isomer | relative enthalpy (kcal/mol) |
| --- | --- |
| CO[C@H]1CC[C@H]1S | 1.8 |
| CO[C@H]1CC[C@@H]1S | 0.0 |

C9H15NO (±0.5 kcal/mol):

| isomer | relative enthalpy (kcal/mol) |
| --- | --- |
| C=CC(C=C)OC/C=C/CN | 52.0 |
| C=CCC(=C)CO/C=C/CN | 47.8 |
| C=CC/C=C/CO[C@H](N)C=C | 46.3 |
| C=C(C)C(=C)CO/C=C/CN | 42.7 |
| C=C[C@H](OC/C=C\N)C(=C)C | 41.5 |
| C=C(C)/C=C/OCC(=C)CN | 41.0 |
| C=C(/C=C/CC(C)=O)N(C)C | 27.8 |
| C=C(/C=C/C(N)=O)C(C)(C)C | 0.0 |

C11H16N2O (±0.2 kcal/mol):

| isomer | relative enthalpy (kcal/mol) |
| --- | --- |
| c1[nH]nc2c1CC[C@H]1OCCC[C@H]1C2 | 1.4 |
| c1[nH]nc2c1CC[C@H]1OCCC[C@@H]1C2 | 0.0 |

C4H6N2OS (±0.4 kcal/mol):

| isomer | relative enthalpy (kcal/mol) |
| --- | --- |
| CSc1nc(C)no1 | 28.8 |
| OCCc1cnsn1 | 11.7 |
| OCCc1ncns1 | 7.8 |
| CCc1nsc(O)n1 | 0.0 |

C8H12O3 (±0.2 kcal/mol):

| isomer | relative enthalpy (kcal/mol) |
| --- | --- |
| CC(=O)C/C=C/COC(C)=O | 0.6 |
| CC(=O)C/C=C\COC(C)=O | 0.0 |